## Deprotonation enthalpies (calculated, gas phase, 298.15 K, from a machine-learned potential, ±2 kJ/mol)

### CC(C)(C)c1cc([N+](=O)[O-])[nH]n1

ion formed	atom	deprotonation enthalpy (kJ/mol)
CC(C)(C)c1cc([N+](=O)[O-])[n-]n1	N	1389

### CC(C)c1cc(-c2ccccc2)[nH]n1

ion formed	atom	deprotonation enthalpy (kJ/mol)
CC(C)c1cc(-c2ccccc2)[n-]n1	N	1449

### CC(C)c1cc(Br)n[nH]1

ion formed	atom	deprotonation enthalpy (kJ/mol)
CC(C)c1cc(Br)n[n-]1	N	1436

### CC(C)c1cc(C#N)[nH]n1

ion formed	atom	deprotonation enthalpy (kJ/mol)
CC(C)c1cc(C#N)[n-]n1	N	1399